Calculated bond lengths and angles (isolated molecules, atoms numbered as in the SMILES, hydrogens last)

CC(=O)N[C@H]1C[C@H]1NCc1cccc2c1CCNCC2

| bond | length (Å) |
| --- | --- |
| C1-C2 | 1.506 |
| C2=O3 | 1.216 |
| C2-N4 | 1.375 |
| N4-C5 | 1.428 |
| C5-C6 | 1.508 |
| C6-C7 | 1.510 |
| C7-N8 | 1.430 |
| N8-C9 | 1.463 |
| C9-C10 | 1.506 |
| C10:C11 | 1.395 |
| C11:C12 | 1.387 |
| C12:C13 | 1.388 |
| C13:C14 | 1.394 |
| C14:C15 | 1.404 |
| C15-C16 | 1.507 |
| C16-C17 | 1.530 |
| C17-N18 | 1.458 |
| N18-C19 | 1.457 |
| C19-C20 | 1.530 |
| C7-C5 | 1.502 |
| C15:C10 | 1.404 |
| C20-C14 | 1.507 |
| C1-H21 | 1.084 |
| C1-H22 | 1.091 |
| C1-H23 | 1.089 |
| N4-H24 | 1.007 |
| C5-H25 | 1.083 |
| C6-H26 | 1.079 |
| C6-H27 | 1.082 |
| C7-H28 | 1.083 |
| N8-H29 | 1.014 |
| C9-H30 | 1.093 |
| C9-H31 | 1.097 |
| C11-H32 | 1.083 |
| C12-H33 | 1.081 |
| C13-H34 | 1.082 |
| C16-H35 | 1.086 |
| C16-H36 | 1.093 |
| C17-H37 | 1.100 |
| C17-H38 | 1.090 |
| N18-H39 | 1.011 |
| C19-H40 | 1.100 |
| C19-H41 | 1.090 |
| C20-H42 | 1.090 |
| C20-H43 | 1.093 |

| angle | value (degrees) |
| --- | --- |
| C1-C2-O3 | 123.3 |
| C1-C2-N4 | 116.0 |
| O3-C2-N4 | 120.8 |
| C2-N4-C5 | 124.5 |
| N4-C5-C6 | 117.3 |
| N4-C5-C7 | 118.5 |
| C6-C5-C7 | 60.3 |
| C5-C6-C7 | 59.7 |
| C6-C7-N8 | 121.4 |
| C6-C7-C5 | 60.1 |
| N8-C7-C5 | 118.8 |
| C7-N8-C9 | 113.0 |
| N8-C9-C10 | 110.3 |
| C9-C10-C11 | 118.2 |

CC(=O)N[C@H]1C[C@@H]1NCc1cccc2c1CCNCC2

| bond | length (Å) |
| --- | --- |
| C1-C2 | 1.509 |
| C2=O3 | 1.218 |
| C2-N4 | 1.363 |
| N4-C5 | 1.426 |
| C5-C6 | 1.502 |
| C6-C7 | 1.502 |
| C7-N8 | 1.431 |
| N8-C9 | 1.464 |
| C9-C10 | 1.510 |
| C10:C11 | 1.394 |
| C11:C12 | 1.387 |
| C12:C13 | 1.388 |
| C13:C14 | 1.394 |
| C14:C15 | 1.404 |
| C15-C16 | 1.507 |
| C16-C17 | 1.537 |
| C17-N18 | 1.454 |
| N18-C19 | 1.453 |
| C19-C20 | 1.537 |
| C7-C5 | 1.494 |
| C15:C10 | 1.403 |
| C20-C14 | 1.506 |
| C1-H21 | 1.088 |
| C1-H22 | 1.086 |
| C1-H23 | 1.089 |
| N4-H24 | 1.004 |
| C5-H25 | 1.082 |
| C6-H26 | 1.080 |
| C6-H27 | 1.079 |
| C7-H28 | 1.088 |
| N8-H29 | 1.013 |
| C9-H30 | 1.098 |
| C9-H31 | 1.091 |
| C11-H32 | 1.083 |
| C12-H33 | 1.081 |
| C13-H34 | 1.083 |
| C16-H35 | 1.087 |
| C16-H36 | 1.095 |
| C17-H37 | 1.093 |
| C17-H38 | 1.091 |
| N18-H39 | 1.012 |
| C19-H40 | 1.093 |
| C19-H41 | 1.091 |
| C20-H42 | 1.095 |
| C20-H43 | 1.092 |

| angle | value (degrees) |
| --- | --- |
| C1-C2-O3 | 122.4 |
| C1-C2-N4 | 115.5 |
| O3-C2-N4 | 122.1 |
| C2-N4-C5 | 120.8 |
| N4-C5-C6 | 118.6 |
| N4-C5-C7 | 117.8 |
| C6-C5-C7 | 60.2 |
| C5-C6-C7 | 59.6 |
| C6-C7-N8 | 118.7 |
| C6-C7-C5 | 60.2 |
| N8-C7-C5 | 116.5 |
| C7-N8-C9 | 113.1 |
| N8-C9-C10 | 111.6 |
| C9-C10-C11 | 118.4 |

COC(=O)/C=C/[C@H](O)[SiH3]

| bond | length (Å) |
| --- | --- |
| C1-O2 | 1.431 |
| O2-C3 | 1.345 |
| C3=O4 | 1.207 |
| C3-C5 | 1.476 |
| C5=C6 | 1.336 |
| C6-C7 | 1.487 |
| C7-O8 | 1.422 |
| C7-Si9 | 1.899 |
| C1-H10 | 1.087 |
| C1-H11 | 1.087 |
| C1-H12 | 1.084 |
| C5-H13 | 1.080 |
| C6-H14 | 1.085 |
| C7-H15 | 1.098 |
| O8-H16 | 0.961 |
| Si9-H17 | 1.476 |
| Si9-H18 | 1.473 |
| Si9-H19 | 1.472 |

| angle | value (degrees) |
| --- | --- |
| C1-O2-C3 | 114.3 |
| O2-C3-O4 | 123.4 |
| O2-C3-C5 | 110.7 |
| O4-C3-C5 | 125.9 |
| C3-C5-C6 | 119.9 |
| C5-C6-C7 | 124.8 |
| C6-C7-O8 | 114.0 |
| C6-C7-Si9 | 110.5 |
| O8-C7-Si9 | 105.8 |

COC(=O)/C=C\[C@H](O)[SiH3]

| bond | length (Å) |
| --- | --- |
| C1-O2 | 1.433 |
| O2-C3 | 1.338 |
| C3=O4 | 1.215 |
| C3-C5 | 1.471 |
| C5=C6 | 1.343 |
| C6-C7 | 1.492 |
| C7-O8 | 1.415 |
| C7-Si9 | 1.908 |
| C1-H10 | 1.083 |
| C1-H11 | 1.087 |
| C1-H12 | 1.086 |
| C5-H13 | 1.080 |
| C6-H14 | 1.085 |
| C7-H15 | 1.092 |
| O8-H16 | 0.970 |
| Si9-H17 | 1.479 |
| Si9-H18 | 1.474 |
| Si9-H19 | 1.473 |

| angle | value (degrees) |
| --- | --- |
| C1-O2-C3 | 114.6 |
| O2-C3-O4 | 122.1 |
| O2-C3-C5 | 110.5 |
| O4-C3-C5 | 127.4 |
| C3-C5-C6 | 126.8 |
| C5-C6-C7 | 131.1 |
| C6-C7-O8 | 117.2 |
| C6-C7-Si9 | 109.5 |
| O8-C7-Si9 | 110.2 |

C=CC[C@H](O)/C=C\CC#N

| bond | length (Å) |
| --- | --- |
| C1=C2 | 1.333 |
| C2-C3 | 1.497 |
| C3-C4 | 1.538 |
| C4-O5 | 1.414 |
| C4-C6 | 1.505 |
| C6=C7 | 1.334 |
| C7-C8 | 1.514 |
| C8-C9 | 1.465 |
| C9#N10 | 1.157 |
| C1-H11 | 1.083 |
| C1-H12 | 1.080 |
| C2-H13 | 1.084 |
| C3-H14 | 1.090 |
| C3-H15 | 1.092 |
| C4-H16 | 1.093 |
| O5-H17 | 0.965 |
| C6-H18 | 1.086 |
| C7-H19 | 1.082 |
| C8-H20 | 1.087 |
| C8-H21 | 1.088 |

| angle | value (degrees) |
| --- | --- |
| C1-C2-C3 | 123.6 |
| C2-C3-C4 | 110.8 |
| C3-C4-O5 | 110.7 |
| C3-C4-C6 | 110.7 |
| O5-C4-C6 | 114.1 |
| C4-C6-C7 | 129.8 |
| C6-C7-C8 | 127.3 |
| C7-C8-C9 | 111.7 |
| C8-C9-N10 | 177.8 |

CO[C@H]1CC[C@H](SC)[C@H]1C(F)(F)CN

| bond | length (Å) |
| --- | --- |
| C1-O2 | 1.409 |
| O2-C3 | 1.419 |
| C3-C4 | 1.526 |
| C4-C5 | 1.525 |
| C5-C6 | 1.537 |
| C6-S7 | 1.812 |
| S7-C8 | 1.799 |
| C6-C9 | 1.550 |
| C9-C10 | 1.515 |
| C10-F11 | 1.361 |
| C10-F12 | 1.377 |
| C10-C13 | 1.512 |
| C13-N14 | 1.457 |
| C9-C3 | 1.535 |
| C1-H15 | 1.093 |
| C1-H16 | 1.086 |
| C1-H17 | 1.095 |
| C3-H18 | 1.095 |
| C4-H19 | 1.092 |
| C4-H20 | 1.088 |
| C5-H21 | 1.088 |
| C5-H22 | 1.091 |
| C6-H23 | 1.089 |
| C8-H24 | 1.087 |
| C8-H25 | 1.088 |
| C8-H26 | 1.088 |
| C9-H27 | 1.091 |
| C13-H28 | 1.094 |
| C13-H29 | 1.087 |
| N14-H30 | 1.010 |
| N14-H31 | 1.012 |

| angle | value (degrees) |
| --- | --- |
| C1-O2-C3 | 112.5 |
| O2-C3-C4 | 111.5 |
| O2-C3-C9 | 109.6 |
| C4-C3-C9 | 102.5 |
| C3-C4-C5 | 102.5 |
| C4-C5-C6 | 103.7 |
| C5-C6-S7 | 112.9 |
| C5-C6-C9 | 104.9 |
| S7-C6-C9 | 108.0 |
| C6-S7-C8 | 99.6 |
| C6-C9-C10 | 113.3 |
| C6-C9-C3 | 106.4 |
| C10-C9-C3 | 116.0 |
| C9-C10-F11 | 111.5 |